Calculated effects of one substituent (gas phase, 298.15 K, machine-learned potential, ±2 kJ/mol)

Bond dissociation enthalpy

| substituent | molecule | product | bond dissociation enthalpy (kJ/mol) |
| --- | --- | --- | --- |
| nitro | C#CCNC(=O)NC[N+](=O)[O-] | C#CCNC(=O)[N]C[N+](=O)[O-] + [H] | 448.6 |
| bromo | C#CCNC(=O)NCBr | C#CCNC(=O)[N]CBr + [H] | 435.2 |
| hydroxymethyl | C#CCNC(=O)NCCO | C#CCNC(=O)[N]CCO + [H] | 426.1 |
| chloro | C#CCNC(=O)NCCl | C#CCNC(=O)[N]CCl + [H] | 440.2 |
| methylsulfonyl | C#CCNC(=O)NCS(C)(=O)=O | C#CCNC(=O)[N]CS(C)(=O)=O + [H] | 442.8 |
| ethyl | C#CCNC(=O)NCCC | C#CCNC(=O)[N]CCC + [H] | 427.0 |
| cyclopropyl | C#CCNC(=O)NCC1CC1 | C#CCNC(=O)[N]CC1CC1 + [H] | 426.9 |
| cyano | C#CCNC(=O)NCC#N | C#CCNC(=O)[N]CC#N + [H] | 429.1 |
| carbamoyl | C#CCNC(=O)NCC(N)=O | C#CCNC(=O)[N]CC(N)=O + [H] | 429.4 |
| methoxy | C#CCNC(=O)NCOC | C#CCNC(=O)[N]COC + [H] | 438.2 |
| H | C#CCNC(=O)NC | C#CCNC(=O)[N]C + [H] | 423.7 |
| carboxy | C#CCNC(=O)NCC(=O)O | C#CCNC(=O)[N]CC(=O)O + [H] | 433.2 |

Oxidation of the C(=O)-H group with hydrogen peroxide with OO

| substituent | molecule | product | reaction enthalpy (kJ/mol) |
| --- | --- | --- | --- |
| formyl | C=CC(C=O)C=O | C=CC(C=O)C(=O)O + O | -370.7 |
| 4-methylphenyl | C=CC(C=O)c1ccc(C)cc1 | C=CC(C(=O)O)c1ccc(C)cc1 + O | -368.8 |
| tert-butyl | C=CC(C=O)C(C)(C)C | C=CC(C(=O)O)C(C)(C)C + O | -373.5 |
| benzyl | C=CC(C=O)Cc1ccccc1 | C=CC(Cc1ccccc1)C(=O)O + O | -371.0 |
| 4-chlorophenyl | C=CC(C=O)c1ccc(Cl)cc1 | C=CC(C(=O)O)c1ccc(Cl)cc1 + O | -367.8 |
| methoxycarbonyl | C=CC(C=O)C(=O)OC | C=CC(C(=O)O)C(=O)OC + O | -365.3 |
| methylthio | C=CC(C=O)SC | C=CC(SC)C(=O)O + O | -361.7 |
| nitro | C=CC(C=O)[N+](=O)[O-] | C=CC(C(=O)O)[N+](=O)[O-] + O | -362.5 |
| hydroxymethyl | C=CC(C=O)CO | C=CC(CO)C(=O)O + O | -367.7 |
| hydroxy | C=CC(O)C=O | C=CC(O)C(=O)O + O | -366.3 |
| isopropyl | C=CC(C=O)C(C)C | C=CC(C(=O)O)C(C)C + O | -371.2 |
| acetoxy | C=CC(C=O)OC(C)=O | C=CC(OC(C)=O)C(=O)O + O | -367.2 |